## Isomers (computed, isolated molecules, 298.15 K)

### C18H22N4OS (±1.4 kJ/mol)

{"isomer": "N[C@H]1CCC[C@@H](Nc2ccccc2NC(=O)Nc2ccccc2)S1", "enthalpy_above_the_lowest_of_these_kj_per_mol": 0.0}
{"isomer": "N[C@H]1CCC[C@H](Nc2ccccc2NC(=O)Nc2ccccc2)S1", "enthalpy_above_the_lowest_of_these_kj_per_mol": 25.1}

### C12H12O4 (±3 kJ/mol)

{"isomer": "C=Cc1cccc(C(=O)OCC(=O)OC)c1", "enthalpy_above_the_lowest_of_these_kj_per_mol": 0.0}
{"isomer": "COc1ccc([C@H](C=O)/C=C\\C(=O)O)cc1", "enthalpy_above_the_lowest_of_these_kj_per_mol": 56.3}
{"isomer": "COC(=O)C(=C=O)Cc1ccc(OC)cc1", "enthalpy_above_the_lowest_of_these_kj_per_mol": 80.8}

### C16H22N2O5 (±1.4 kJ/mol)

{"isomer": "COC(=O)[C@H]1N[C@H](C(=O)Nc2ccccc2CO)CCC[C@H]1O", "enthalpy_above_the_lowest_of_these_kj_per_mol": 0.0}
{"isomer": "COC(=O)[C@H]1N[C@@H](C(=O)Nc2ccccc2CO)CCC[C@@H]1O", "enthalpy_above_the_lowest_of_these_kj_per_mol": 1.4}
{"isomer": "COC(=O)[C@H]1N[C@@H](C(=O)Nc2ccccc2CO)CCC[C@H]1O", "enthalpy_above_the_lowest_of_these_kj_per_mol": 2.0}
{"isomer": "COC(=O)[C@H]1N[C@H](C(=O)Nc2ccccc2CO)CCC[C@@H]1O", "enthalpy_above_the_lowest_of_these_kj_per_mol": 5.6}

### C19H36N2O3 (±1.4 kJ/mol)

{"isomer": "C[C@H]1CCCCC[C@H]1[C@@H](C[C@H]1N[C@@]2(CO)CC[C@@H](O)[C@@H]12)OCCN", "enthalpy_above_the_lowest_of_these_kj_per_mol": 0.0}
{"isomer": "C[C@H]1CCCCC[C@H]1[C@@H](C[C@@H]1N[C@]2(CO)CC[C@H](O)[C@@H]12)OCCN", "enthalpy_above_the_lowest_of_these_kj_per_mol": 101.8}
{"isomer": "C[C@H]1CCCCC[C@H]1[C@H](C[C@@H]1N[C@@]2(CO)CC[C@H](O)[C@H]12)OCCN", "enthalpy_above_the_lowest_of_these_kj_per_mol": 138.5}

### C9H13P (±0.8 kJ/mol)

{"isomer": "C#CCC(=C)/C=C/P(C)C", "enthalpy_above_the_lowest_of_these_kj_per_mol": 0.0}
{"isomer": "C#CCC(=C)/C=C\\P(C)C", "enthalpy_above_the_lowest_of_these_kj_per_mol": 15.4}

### C16H10N6O (±4 kJ/mol)

{"isomer": "O=C(Nc1cccc2cnccc12)c1cnc2ccnnc2n1", "enthalpy_above_the_lowest_of_these_kj_per_mol": 0.0}
{"isomer": "O=C(Cc1ccc2cnnnc2c1)c1ncnc2cccnc12", "enthalpy_above_the_lowest_of_these_kj_per_mol": 122.2}

### C15H16ClNOS (±3 kJ/mol)

{"isomer": "Clc1ccnc2c(OCC3CCSCC3)cccc12", "enthalpy_above_the_lowest_of_these_kj_per_mol": 0.0}
{"isomer": "Cl[C@]1(C#Cc2ccc3c(c2)NCSC3)CCCCO1", "enthalpy_above_the_lowest_of_these_kj_per_mol": 162.6}

### C5H9NO2 (±0.8 kJ/mol)

{"isomer": "C/C=C/OCC(N)=O", "enthalpy_above_the_lowest_of_these_kj_per_mol": 0.0}
{"isomer": "C/C=C\\OCC(N)=O", "enthalpy_above_the_lowest_of_these_kj_per_mol": 3.8}